Conformers of O/N=C\[C@@H]1CCCCCCN1 (calculated, gas phase, atoms numbered as in the SMILES, hydrogens last, ±0.004 eV):

conformer,shape,relative energy (eV)
1,H12-O1-N2-C3 178°; N2-C3-C4-C5 -168°; hydrogen bond N11-H···O1 2.30 Å,0.000
2,H12-O1-N2-C3 177°; N2-C3-C4-C5 -167°,0.018
3,H12-O1-N2-C3 178°; N2-C3-C4-C5 -168°,0.048
4,H12-O1-N2-C3 -178°; N2-C3-C4-C5 -86°,0.057
5,H12-O1-N2-C3 -18°; N2-C3-C4-C5 171°; hydrogen bond O1-H···N11 1.78 Å,0.072